## Vibrations (calculated, gas phase, harmonic)

### O=C(O)[C@@H]1NCN[C@@H](C(F)F)[C@@H]1O, C6H10F2N2O3

Vibrational wavenumbers, cm⁻¹: 55, 68, 89, 145, 175, 236, 248, 289, 323, 354, 388, 423, 493, 504, 540, 562, 585, 607, 630, 650, 776, 788, 816, 853, 895, 959, 1007, 1053, 1077, 1103, 1138, 1147, 1149, 1169, 1174, 1190, 1232, 1262, 1279, 1295, 1327, 1331, 1378, 1380, 1387, 1414, 1424, 1447, 1464, 1490, 1500, 1520, 1823, 2973, 2974, 3048, 3062, 3104, 3119, 3536, 3539, 3570, 3716
Zero-point energy: 114.7 kcal/mol
Entropy at 298.15 K (vibrations below 60 cm^-1 counted as 60): 442.9 J/(mol K)
Rotational constants (GHz): 1.288, 0.593, 0.479

### O=C(O)[C@@H]1NCN[C@@H](C(F)F)[C@H]1O, C6H10F2N2O3

Vibrational wavenumbers, cm⁻¹: 69, 76, 89, 115, 181, 207, 225, 266, 297, 333, 387, 418, 467, 513, 560, 584, 597, 639, 658, 690, 744, 782, 828, 852, 895, 937, 983, 1025, 1039, 1089, 1104, 1124, 1158, 1165, 1169, 1206, 1254, 1270, 1282, 1294, 1333, 1364, 1382, 1393, 1407, 1420, 1424, 1444, 1461, 1498, 1516, 1516, 1817, 3013, 3038, 3058, 3092, 3132, 3145, 3475, 3547, 3567, 3730
Zero-point energy: 114.9 kcal/mol
Entropy at 298.15 K (vibrations below 60 cm^-1 counted as 60): 444.7 J/(mol K)
Rotational constants (GHz): 1.432, 0.576, 0.497